**Computed heats of reaction (gas phase, 298.15 K, from a machine-learned potential, ±0.5 kcal/mol)**

reaction: type | reaction enthalpy (kcal/mol)
- N#CCOCN + chlorine (ClCl) ⇌ N#CC(Cl)OCN + hydrogen chloride (Cl): chlorination of a saturated carbon | -27.5
- N#CCOCN + chlorine (ClCl) ⇌ N#CCOC(N)Cl + hydrogen chloride (Cl): chlorination of a saturated carbon | -33.3
- N#CCOCN + water (O) ⇌ NCOCC(N)=O: addition of water to the C≡N bond | -21.5
- N#CCOCN + methane (C) ⇌ hydrogen cyanide (C#N) + CCOCN: exchange of groups with methane | 5.1
- N#CCOCN + methane (C) ⇌ acetonitrile (CC#N) + COCN: exchange of groups with methane | 0.0